**Computed proton affinities (isolated molecules, 298.15 K, ±3 kJ/mol)**

CC(=O)NC(O)(c1nnc[nH]1)C1CCCc2ccccc21:

ion formed: atom, proton affinity (kJ/mol)
CC(=O)NC(O)(c1[nH]cn[nH+]1)C1CCCc2ccccc21: N, 953.8
CC(=O)NC(O)(c1n[nH+]c[nH]1)C1CCCc2ccccc21: N, 943.7

CC(=O)C=NC(=O)CC(C)C:

CC(=O)C=[NH+]C(=O)CC(C)C: N, 876.4
CC(=O)C=NC(=[OH+])CC(C)C: O, 869.1